Proton affinities of COc1csc(O)n1, computed (gas phase, 298.15 K, machine-learned potential, ±0.02 eV):

ion formed: atom | proton affinity (eV)
- COc1csc(O)[nH+]1: N | 9.372
- C[OH+]c1csc(O)n1: O | 7.983